Geometry, computed (isolated molecules, Å, at the energy minimum):

24
C11H12O
C -1.8124 -1.1199 -0.8541
C 0.6159 0.0869 -1.4585
H 2.0196 3.5121 1.5971
C 2.7996 0.8452 -0.8941
C -1.1411 -1.3765 1.5611
C -1.5531 -0.6719 -2.1483
H -0.9628 0.6100 2.4088
H -1.8682 -0.5203 3.4213
H -0.1240 0.2812 -3.4535
H 3.0065 -0.0992 -0.3853
H -0.2273 -1.7609 2.0172
C -1.6771 -0.2127 2.3937
C 0.3631 -0.3523 -0.1647
C 2.2438 2.7502 0.8925
C 2.4944 1.8891 0.0885
H 1.0883 -0.2156 0.6248
H -2.7581 -1.5910 -0.6211
O 1.7825 0.6764 -1.8620
H -2.6077 0.1624 1.9693
H -1.8654 -2.1918 1.5619
H 3.6846 1.1265 -1.4592
C -0.3458 -0.0693 -2.4562
H -2.2976 -0.7963 -2.9221
C -0.8577 -0.9622 0.1428
SMILES: C#CCOc1cccc(CC)c1